**Isomers, computed (isolated molecules, 298.15 K)**

C10H11NO (±0.01 eV)

isomer: enthalpy above the lowest of these (eV)
- CC(=O)/N=C\Cc1ccccc1: 0.020
- CC(=O)/N=C/Cc1ccccc1: 0.000

C4H8N2O2S (±0.018 eV)

- CSNC(=O)N[C@H]1CO1: 2.158
- CC(=O)NC(=S)NCO: 0.475
- CCNC(=S)NC(=O)O: 0.000
- CC(=O)CNC(=O)NS: 0.970

C10H11NO (±0.02 eV)

- C[C@](O)(C#N)Cc1ccccc1: 0.069
- N#CC[C@H](O)Cc1ccccc1: 0.063
- C[C@H](O)Cc1ccc(C#N)cc1: 0.000
- Cc1ccc([C@](C)(O)C#N)cc1: 0.109
- Cc1ccc(C[C@H](O)C#N)cc1: 0.175
- N#C[C@H](O)CCc1ccccc1: 0.272
- C#CC[C@H](N)Oc1ccccc1: 1.853
- N#CCC[C@H](O)c1ccccc1: 0.098

C7H12O2 (±0.008 eV)

- OCCO/C=C/C1CC1: 0.000
- OCCO/C=C\C1CC1: 0.007

C12H11F3O2 (±0.03 eV)

- C=CO[C@H](/C=C\O)c1ccc(C(F)(F)F)cc1: 1.350
- Cc1ccc(CC(=O)C(=O)CC(F)(F)F)cc1: 0.000
- C=CO[C@H](/C=C/c1ccccc1)OC(F)(F)F: 1.290
- C=C[C@H](O/C=C\O)c1ccc(C(F)(F)F)cc1: 1.522
- C=C[C@H](O)O/C=C\c1ccc(C(F)(F)F)cc1: 1.152
- C=CO[C@H](/C=C\Oc1ccccc1)C(F)(F)F: 1.765
- C=C[C@H](O/C=C/OC(F)(F)F)c1ccccc1: 1.694
- C=CO[C@H](/C=C/OC(F)(F)F)c1ccccc1: 1.518

C13H12ClF3 (±0.03 eV)

- FC(F)(F)c1ccc([C@H]2C[C@H]2/C=C/CCl)cc1: 1.129
- FC(F)(F)c1ccc(C2=CCC[C@H]2CCl)cc1: 0.028
- FC(F)(F)c1ccc([C@H]2CCC=C[C@@H]2Cl)cc1: 0.000

C9H18O (±0.009 eV)

- COC[C@H]1C[C@H]1C(C)(C)C: 0.134
- COC[C@H]1C[C@@H]1C(C)(C)C: 0.000

C5H8F3NO (±0.009 eV)

- CO/C(C)=N/CC(F)(F)F: 0.000
- CO/C(C)=N\CC(F)(F)F: 0.151